Calculated conformers (gas phase, atoms numbered as in the SMILES, hydrogens last, from a machine-learned potential, ±0.004 eV)

OCC1CCCCC1:

| conformer | shape | energy above the lowest (eV) |
| --- | --- | --- |
| 1 | H9-O1-C2-C3 -177°; O1-C2-C3-C4 62°; C2 on C3 equatorial | 0.000 |
| 2 | H9-O1-C2-C3 63°; O1-C2-C3-C4 60°; C2 on C3 equatorial | 0.002 |
| 3 | H9-O1-C2-C3 178°; O1-C2-C3-C4 -63°; C2 on C3 equatorial | 0.016 |
| 4 | H9-O1-C2-C3 -61°; O1-C2-C3-C4 174° | 0.250 |
| 5 | H9-O1-C2-C3 179°; O1-C2-C3-C4 172° | 0.252 |

CN(C)[C@H](N[C@H]1CCS[C@H]1OCc1cscn1)[C@@H]1CCCNCN1:

| conformer | shape | energy above the lowest (eV) |
| --- | --- | --- |
| 1 | C1-N2-C4-N5 66°; N2-C4-N5-C6 169°; C4-N5-C6-C7 -174°; S9-C10-O11-C12 -76°; C10-O11-C12-C13 -82° | 0.000 |
| 2 | C1-N2-C4-N5 -151°; N2-C4-N5-C6 70°; C4-N5-C6-C7 -64°; S9-C10-O11-C12 -68°; C10-O11-C12-C13 -164°; hydrogen bond N5-H···N24 2.17 Å | 0.077 |
| 3 | C1-N2-C4-N5 42°; N2-C4-N5-C6 63°; C4-N5-C6-C7 68°; S9-C10-O11-C12 -85°; C10-O11-C12-C13 68° | 0.111 |
| 4 | C1-N2-C4-N5 -166°; N2-C4-N5-C6 46°; C4-N5-C6-C7 69°; S9-C10-O11-C12 69°; C10-O11-C12-C13 -76° | 0.120 |
| 5 | C1-N2-C4-N5 66°; N2-C4-N5-C6 61°; C4-N5-C6-C7 89°; S9-C10-O11-C12 -67°; C10-O11-C12-C13 -175°; hydrogen bond N5-H···O11 2.07 Å | 0.181 |

CN(C)[C@H](N[C@H]1CCS[C@@H]1OCc1cscn1)[C@@H]1CCCNCN1:

| conformer | shape | energy above the lowest (eV) |
| --- | --- | --- |
| 1 | C1-N2-C4-N5 59°; N2-C4-N5-C6 101°; C4-N5-C6-C7 72°; S9-C10-O11-C12 150°; C10-O11-C12-C13 -79° | 0.000 |
| 2 | C1-N2-C4-N5 -163°; N2-C4-N5-C6 79°; C4-N5-C6-C7 159°; S9-C10-O11-C12 70°; C10-O11-C12-C13 61° | 0.131 |
| 3 | C1-N2-C4-N5 -153°; N2-C4-N5-C6 70°; C4-N5-C6-C7 72°; S9-C10-O11-C12 71°; C10-O11-C12-C13 79°; hydrogen bond N5-H···N24 2.19 Å | 0.138 |
| 4 | C1-N2-C4-N5 -144°; N2-C4-N5-C6 53°; C4-N5-C6-C7 70°; S9-C10-O11-C12 71°; C10-O11-C12-C13 170° | 0.185 |
| 5 | C1-N2-C4-N5 56°; N2-C4-N5-C6 128°; C4-N5-C6-C7 -42°; S9-C10-O11-C12 167°; C10-O11-C12-C13 -55° | 0.310 |

CN(C)[C@H](N[C@@H]1CCS[C@H]1OCc1cscn1)[C@@H]1CCCNCN1:

| conformer | shape | energy above the lowest (eV) |
| --- | --- | --- |
| 1 | C1-N2-C4-N5 61°; N2-C4-N5-C6 105°; C4-N5-C6-C7 -158°; S9-C10-O11-C12 57°; C10-O11-C12-C13 178°; hydrogen bond N24-H···O11 2.17 Å | 0.000 |
| 2 | C1-N2-C4-N5 -162°; N2-C4-N5-C6 58°; C4-N5-C6-C7 49°; S9-C10-O11-C12 -72°; C10-O11-C12-C13 -178° | 0.120 |
| 3 | C1-N2-C4-N5 48°; N2-C4-N5-C6 122°; C4-N5-C6-C7 -76°; S9-C10-O11-C12 -174°; C10-O11-C12-C13 55°; hydrogen bond N24-H···N5 2.15 Å | 0.232 |
| 4 | C1-N2-C4-N5 69°; N2-C4-N5-C6 120°; C4-N5-C6-C7 -74°; S9-C10-O11-C12 -80°; C10-O11-C12-C13 -67° | 0.270 |
| 5 | C1-N2-C4-N5 -151°; N2-C4-N5-C6 156°; C4-N5-C6-C7 -148°; S9-C10-O11-C12 -85°; C10-O11-C12-C13 68° | 0.334 |

O=C(C(=O)C(F)F)c1ccco1:

| conformer | shape | energy above the lowest (eV) |
| --- | --- | --- |
| 1 | O1-C2-C3-O4 153°; C2-C3-C5-F6 175°; O1-C2-C8-C9 178° | 0.000 |
| 2 | O1-C2-C3-O4 -133°; C2-C3-C5-F6 60°; O1-C2-C8-C9 3° | 0.060 |
| 3 | O1-C2-C3-O4 -170°; C2-C3-C5-F6 -65°; O1-C2-C8-C9 -180° | 0.074 |
| 4 | O1-C2-C3-O4 -58°; C2-C3-C5-F6 -142°; O1-C2-C8-C9 -1° | 0.155 |

C1CCc2nsnc2CSC1:

| conformer | shape | energy above the lowest (eV) |
| --- | --- | --- |
| 1 | differs in other angles | 0.000 |
| 2 | differs in other angles | 0.071 |
| 3 | differs in other angles | 0.106 |
| 4 | differs in other angles | 0.161 |